Calculated electron affinities of radicals (isolated molecules, 298.15 K, ±0.5 kcal/mol)

radical                 anion                    electron affinity (kcal/mol)
[CH2]S(=O)C1CCN=N1      [CH2-]S(=O)C1CCN=N1      47.9
CS(=O)[C]1CCN=N1        CS(=O)[C-]1CCN=N1        48.4
CS(=O)(=O)[C]1CCN=N1    CS(=O)(=O)[C-]1CCN=N1    55.4
[CH2]S(=O)(=O)C1CCN=N1  [CH2-]S(=O)(=O)C1CCN=N1  58.5